Relaxed molecules, calculated positions (bohr). Atoms in the order of the SMILES, hydrogens last

C=CC[C@@H](c1ccccc1)c1cccs1

C4 [C@@H]: H21, C5, C11 clockwise seen from C3

atom x y z
C1 5.414 -4.132 -2.748
C2 3.202 -3.642 -1.650
C3 2.887 -1.897 0.551
C4 1.231 0.408 -0.095
C5 -1.395 -0.345 -0.962
C6 -2.322 0.544 -3.261
C7 -4.723 -0.124 -4.099
C8 -6.235 -1.697 -2.640
C9 -5.328 -2.597 -0.342
C10 -2.928 -1.927 0.489
C11 1.175 2.283 2.039
C12 1.868 4.771 1.942
C13 1.605 6.043 4.294
C14 0.716 4.491 6.150
S15 0.197 1.493 5.045
H16 7.148 -3.288 -2.060
H17 5.554 -5.391 -4.349
H18 1.498 -4.509 -2.389
H19 4.729 -1.224 1.186
H20 2.035 -2.909 2.138
H21 2.132 1.387 -1.675
H22 -1.149 1.766 -4.406
H23 -5.406 0.584 -5.889
H24 -8.099 -2.221 -3.285
H25 -6.488 -3.822 0.808
H26 -2.258 -2.645 2.282
H27 2.545 5.652 0.229
H28 2.056 8.009 4.593
H29 0.337 4.941 8.099

C[C@@H]1NC(=O)[C@@H]1c1ccco1

atom x y z
C1 3.248 -1.494 1.509
C2 2.571 -1.774 -1.248
N3 3.564 0.216 -2.907
C4 1.276 1.157 -3.622
O5 0.653 2.910 -4.927
C6 -0.124 -0.884 -2.083
C7 -1.844 0.107 -0.127
C8 -2.625 2.472 0.482
C9 -4.280 2.196 2.608
C10 -4.372 -0.310 3.119
O11 -2.899 -1.625 1.468
H12 2.264 -2.910 2.630
H13 2.722 0.373 2.201
H14 5.274 -1.749 1.777
H15 3.023 -3.662 -1.937
H16 5.330 0.817 -3.279
H17 -1.066 -2.261 -3.291
H18 -2.104 4.175 -0.495
H19 -5.268 3.662 3.609
H20 -5.344 -1.417 4.514

CC(=O)NCC(=N)OCC(C)C

atom x y z
C1 0.248 5.778 -8.301
C2 0.628 5.532 -5.488
O3 1.220 7.325 -4.160
N4 0.275 3.195 -4.518
C5 0.610 2.725 -1.867
C6 0.142 -0.013 -1.308
N7 -0.440 -1.561 -3.043
O8 0.438 -0.452 1.182
C9 0.045 -2.980 2.036
C10 0.411 -3.052 4.874
C11 -1.501 -1.370 6.210
C12 0.205 -5.780 5.768
H13 -1.184 7.210 -8.645
H14 2.006 6.433 -9.142
H15 -0.319 4.015 -9.191
H16 -0.192 1.699 -5.595
H17 2.517 3.222 -1.258
H18 -0.677 3.875 -0.738
H19 -0.702 -3.348 -2.406
H20 1.390 -4.235 1.093
H21 -1.876 -3.577 1.552
H22 2.313 -2.355 5.270
H23 -1.352 0.581 5.582
H24 -3.421 -2.027 5.829
H25 -1.212 -1.422 8.247
H26 -1.670 -6.540 5.362
H27 1.596 -6.991 4.850
H28 0.499 -5.898 7.800